## Vibrations of O[C@H](F)Cc1ccc(F)cc1, C8H8F2O, computed (gas phase, harmonic)

Frequencies (harmonic, cm-1): 44, 76, 93, 181, 269, 353, 391, 411, 426, 432, 451, 516, 547, 645, 669, 722, 790, 835, 844, 861, 905, 947, 962, 981, 1033, 1036, 1114, 1158, 1180, 1220, 1231, 1268, 1296, 1323, 1345, 1378, 1389, 1450, 1461, 1484, 1554, 1642, 1660, 3064, 3117, 3118, 3182, 3199, 3218, 3219, 3776
Zero-point energy: 386 kJ/mol
Entropy at 298.15 K (vibrations below 60 cm^-1 counted as 60): 405.5 J/(mol K)
Rotational constants (GHz): 2.527, 0.607, 0.560